Enthalpies of isomers (calculated, isolated molecules, 298.15 K)

C12H24N2 (±0.01 eV):

isomer: enthalpy above the lowest of these (eV)
N[C@H]1CCCCC[C@@H]2[C@@H]1CCC[C@@H]2N: 0.079
N[C@H]1CCCCC[C@@H]2[C@H]1CCC[C@H]2N: 0.014
N[C@H]1CCCCC[C@@H]2[C@@H]1CCC[C@H]2N: 0.012
N[C@H]1CCCCC[C@H]2[C@@H]1CCC[C@@H]2N: 0.000

C6H7NO2 (±0.008 eV):

CC(=O)CO/C=C/C#N: 0.016
CC(=O)CO/C=C\C#N: 0.000

C8H10O2S2 (±0.02 eV):

C[S@@](=O)c1ccc([S@](C)=O)cc1: 1.939
CC(=O)CSSCc1ccco1: 0.929
OCSSCOc1ccccc1: 0.804
CSc1ccc(S(C)(=O)=O)cc1: 0.714
CS(=O)(=O)[C@H](S)c1ccccc1: 0.631
O=C(O)CCSCc1cccs1: 0.000

C9H10N4O (±0.03 eV):

Oc1ccc(CNc2ccnnc2)[nH]1: 0.812
CC(C)c1nnc2cc(O)ncc2n1: 0.000

C13H21N3O3S (±0.013 eV):

COCN1C[C@H](N(C)C)C[C@@H]1S(=O)(=O)c1cccnc1: 0.045
COCN1C[C@H](N(C)C)C[C@H]1S(=O)(=O)c1cccnc1: 0.000

C12H13ClO (±0.01 eV):

O[C@H]1CCC=C[C@H]1c1ccc(Cl)cc1: 0.040
O[C@H]1CCC=C[C@@H]1c1ccc(Cl)cc1: 0.000

C10H9NO2 (±0.01 eV):

COc1ccc([C@H]2O[C@H]2C#N)cc1: 0.006
COc1ccc([C@H]2O[C@@H]2C#N)cc1: 0.000

C11H11N (±0.02 eV):

C#Cc1cccnc1C1CCC1: 2.538
C#CCc1cccnc1CC=C: 2.488
C#CCc1cccnc1C(=C)C: 2.384
c1cc(C2CC2)c2[nH]ccc2c1: 0.703
C=Cc1cccc2cc(C)[nH]c12: 0.210
c1ccc(Cc2ccc[nH]2)cc1: 0.187
C=Cc1cc2cccc(C)c2[nH]1: 0.153
Cc1ccc(-c2ccc[nH]2)cc1: 0.000